Reaction energies, computed (gas phase, 298.15 K, ±2 to 5 kJ/mol)

reaction: type, heat of reaction (kJ/mol)
- FC(F)(F)CS + C = CC(F)(F)F + CS: exchange of groups with methane, -1.5
- FC(F)(F)CS + C = CCS + FC(F)F: exchange of groups with methane, 29.5
- FC(F)(F)CS + ClCl = FC(F)(F)C(S)Cl + Cl: chlorination of a saturated carbon, -96.3
- NC(=O)ONC1Cc2cnc(CCc3cnsn3)cc2N1 + O[N+](=O)[O-] = NC(=O)ONC1Cc2c(cc(CCc3cnsn3)nc2[N+](=O)[O-])N1 + O: nitration of the aromatic ring with nitric acid, -137.3
- NC(=O)ONC1Cc2cnc(CCc3cnsn3)cc2N1 + ClCl = NC(=O)ONC1Cc2cnc(C(Cl)Cc3cnsn3)cc2N1 + Cl: chlorination of a saturated carbon, -118.7
- NC(=O)ONC1Cc2cnc(CCc3cnsn3)cc2N1 + C = CCc1cc2c(cn1)CC(NOC(N)=O)N2 + Cc1cnsn1: exchange of groups with methane, 14.2
- CP(C)C1CCCCC1NN + ClCl = CP(C)C1CCCC(Cl)C1NN + Cl: chlorination of a saturated carbon, -142.1
- CP(C)C1CCCCC1NN + ClCl = CP(C)C1CC(Cl)CCC1NN + Cl: chlorination of a saturated carbon, -139.7